# Enthalpies of isomers (calculated, gas phase, 298.15 K)

## C6H14N2 (±0.18 kcal/mol)

isomer	ΔH relative to the lowest isomer listed (kcal/mol)
CC(C)(C)[C@@H]1N[C@@H]1N	3.7
CC(C)(C)[C@@H]1N[C@H]1N	0.0

## C17H18 (±0.3 kcal/mol)

isomer	ΔH relative to the lowest isomer listed (kcal/mol)
CC/C=C\c1cccc(Cc2ccccc2)c1	0.6
CC/C=C/c1cccc(Cc2ccccc2)c1	0.0

## C12H9NO3 (±0.7 kcal/mol)

isomer	ΔH relative to the lowest isomer listed (kcal/mol)
N#Cc1ccc(C(=O)CC(=O)[C@@H]2CO2)cc1	74.5
CC(=O)CC(=O)C(=O)c1ccc(C#N)cc1	48.5
O=C(O)c1ncccc1Oc1ccccc1	36.5
O=C(O)c1cccnc1Oc1ccccc1	30.1
NC(=O)c1cccc2ccc(C(=O)O)cc12	0.0